**Vibrations (calculated, gas phase, harmonic)**

**CSc1c(Cl)c([Si](C)(C)C)cc2nnc(Br)nc12, C11H13BrClN3SSi**

Harmonic vibrations (cm^-1): 29, 38, 43, 53, 94, 100, 111, 128, 135, 141, 157, 160, 194, 197, 209, 214, 222, 242, 245, 275, 297, 319, 340, 376, 410, 440, 452, 552, 564, 622, 635, 655, 686, 693, 701, 706, 719, 725, 754, 772, 783, 826, 867, 868, 868, 884, 922, 964, 978, 996, 1027, 1062, 1166, 1196, 1268, 1290, 1290, 1297, 1315, 1350, 1380, 1396, 1437, 1456, 1463, 1464, 1467, 1468, 1473, 1481, 1498, 1523, 1566, 1603, 3028, 3032, 3032, 3058, 3107, 3108, 3110, 3116, 3136, 3137, 3147, 3178, 3203
Zero-point energy: 578 kJ/mol
Entropy at 298.15 K (vibrations below 60 cm^-1 counted as 60): 628.2 J/(mol K)
Rotational constants (GHz): 0.478, 0.132, 0.108

**CC(=O)/C(=N/c1ccc(N)nc1)c1onnc1OC(F)(F)F, C11H8F3N5O3**

Harmonic vibrations (cm^-1): 19, 22, 30, 48, 55, 60, 85, 105, 118, 126, 156, 168, 213, 267, 302, 320, 355, 372, 382, 388, 405, 418, 430, 462, 493, 523, 548, 559, 571, 607, 621, 629, 649, 661, 676, 702, 722, 739, 771, 816, 821, 835, 878, 918, 943, 964, 984, 994, 1032, 1042, 1048, 1076, 1161, 1174, 1212, 1245, 1249, 1255, 1290, 1306, 1331, 1342, 1357, 1398, 1413, 1438, 1444, 1467, 1474, 1532, 1605, 1614, 1637, 1658, 1678, 1754, 3060, 3134, 3174, 3182, 3190, 3205, 3594, 3718
Zero-point energy: 523 kJ/mol
Entropy at 298.15 K (vibrations below 60 cm^-1 counted as 60): 606.6 J/(mol K)
Rotational constants (GHz): 0.427, 0.199, 0.176

**CC(=O)/C(=N\c1ccc(N)nc1)c1onnc1OC(F)(F)F, C11H8F3N5O3**

Harmonic vibrations (cm^-1): 15, 26, 33, 37, 58, 62, 80, 112, 117, 124, 154, 168, 202, 234, 257, 297, 348, 375, 377, 398, 403, 428, 444, 478, 493, 501, 542, 555, 572, 592, 634, 643, 647, 674, 675, 701, 717, 742, 771, 793, 823, 841, 875, 920, 942, 963, 984, 990, 1011, 1034, 1063, 1081, 1164, 1184, 1234, 1241, 1243, 1266, 1280, 1302, 1320, 1343, 1350, 1394, 1408, 1436, 1444, 1467, 1479, 1530, 1606, 1626, 1641, 1664, 1669, 1768, 3041, 3117, 3165, 3182, 3190, 3207, 3588, 3710
Zero-point energy: 522 kJ/mol
Entropy at 298.15 K (vibrations below 60 cm^-1 counted as 60): 610.6 J/(mol K)
Rotational constants (GHz): 0.446, 0.180, 0.142

**O=[N+]([O-])C[C@H](Br)c1cccs1, C6H6BrNO2S**

Harmonic vibrations (cm^-1): 17, 35, 56, 100, 143, 168, 223, 270, 375, 479, 523, 575, 584, 617, 659, 698, 718, 763, 784, 853, 872, 920, 934, 976, 1065, 1090, 1103, 1176, 1207, 1235, 1275, 1336, 1357, 1406, 1413, 1475, 1479, 1576, 1617, 3104, 3145, 3180, 3214, 3231, 3257
Zero-point energy: 307 kJ/mol
Entropy at 298.15 K (vibrations below 60 cm^-1 counted as 60): 443.5 J/(mol K)
Rotational constants (GHz): 0.756, 0.611, 0.410

**N[C@H]1C[C@H]2CCOCC[C@]23CC[C@@H]3[C@H]1C=O, C13H21NO2**

Harmonic vibrations (cm^-1): 61, 74, 110, 152, 157, 208, 212, 220, 240, 267, 292, 305, 333, 347, 366, 384, 400, 435, 453, 492, 548, 605, 629, 674, 729, 767, 785, 798, 846, 861, 884, 893, 905, 932, 946, 961, 973, 982, 1001, 1020, 1031, 1057, 1068, 1084, 1103, 1111, 1123, 1146, 1153, 1167, 1183, 1194, 1210, 1228, 1232, 1251, 1260, 1264, 1270, 1287, 1300, 1308, 1327, 1336, 1342, 1348, 1361, 1385, 1393, 1401, 1402, 1408, 1418, 1422, 1450, 1483, 1486, 1494, 1501, 1506, 1511, 1523, 1655, 1772, 2901, 2987, 2998, 3004, 3008, 3017, 3022, 3023, 3026, 3030, 3061, 3062, 3063, 3064, 3076, 3083, 3104, 3117, 3132, 3502, 3588
Zero-point energy: 868 kJ/mol
Entropy at 298.15 K (vibrations below 60 cm^-1 counted as 60): 489.0 J/(mol K)
Rotational constants (GHz): 0.924, 0.406, 0.386